Geometry and vibrations (computed, gas phase, Å, at the energy minimum)

**CC(=O)NCC(=O)C(C)=O, C6H9NO3**

19
CC(=O)NCC(=O)C(C)=O
H 1.9472 0.0877 2.6478
C -1.5959 -1.6469 -1.3294
O 0.7871 -1.3370 -1.2377
O -0.9373 0.4601 1.1171
H 0.3617 0.2570 3.4309
H 1.4270 1.6277 -1.5221
H 0.1404 2.5180 -0.6988
H -2.1556 -1.4036 -2.2312
H 0.7354 -1.2018 2.5207
N 1.1168 1.0381 0.4326
C -0.3261 -0.8607 -1.3095
O -1.3144 1.1174 -2.1765
C 0.5992 1.5380 -0.8203
C 0.2689 0.4791 1.3273
C -0.4605 0.6536 -1.4601
H -1.3724 -2.7078 -1.2862
C 0.8848 -0.1245 2.5583
H -2.2049 -1.3456 -0.4773
H 2.0986 0.8512 0.5146

Harmonic vibrations (cm^-1): 36, 61, 76, 87, 105, 134, 202, 229, 265, 342, 376, 425, 463, 517, 557, 620, 632, 690, 721, 873, 960, 1005, 1022, 1057, 1063, 1120, 1142, 1271, 1299, 1334, 1356, 1398, 1408, 1467, 1469, 1478, 1480, 1492, 1559, 1725, 1760, 1774, 3054, 3060, 3070, 3125, 3130, 3143, 3155, 3170, 3666
Zero-point energy: 393 kJ/mol
Entropy at 298.15 K (vibrations below 60 cm^-1 counted as 60): 444.1 J/(mol K)
Rotational constants (GHz): 1.958, 1.090, 0.951

**COC1=CCCS1(=O)=O, C5H8O3S**

17
COC1=CCCS1(=O)=O
H 1.8162 1.6758 0.2571
O -1.4868 -0.7332 -0.9568
C -2.5924 0.1604 -0.9755
H -2.9301 0.3668 0.0409
C -0.1654 0.8599 0.3468
H 1.2367 1.3991 1.8918
S 1.0170 -1.3269 -0.3837
H 1.6862 -0.9270 1.8145
C 1.2393 0.9928 0.8818
O 0.7031 -2.6482 0.0648
O 1.6639 -1.1386 -1.6486
H -3.3749 -0.3406 -1.5326
H 2.9302 -0.4149 0.6413
C -0.4138 -0.2748 -0.3106
H -0.8824 1.6593 0.4579
H -2.3174 1.0930 -1.4693
C 1.8706 -0.4027 0.8802

Harmonic vibrations (cm^-1): 84, 97, 193, 207, 234, 272, 321, 324, 397, 523, 573, 600, 623, 721, 750, 809, 874, 939, 1001, 1044, 1061, 1150, 1165, 1183, 1209, 1223, 1283, 1295, 1319, 1346, 1383, 1462, 1476, 1502, 1503, 1512, 1704, 3031, 3054, 3092, 3103, 3104, 3164, 3176, 3214
Zero-point energy: 349 kJ/mol
Entropy at 298.15 K (vibrations below 60 cm^-1 counted as 60): 385.9 J/(mol K)
Rotational constants (GHz): 2.138, 1.331, 0.995

**C/C=N\C(=O)CCOC, C6H11NO2**

20
C/C=N\C(=O)CCOC
C 1.6114 1.6489 -1.0041
H 1.4838 2.6862 -0.6951
C -1.1824 -1.1046 0.7417
O 1.1381 -1.6023 -0.8276
H -2.8156 1.0905 -1.0247
H 0.3166 -0.1763 1.9720
H -1.9145 -1.2866 1.5361
H -1.2462 -1.9169 0.0116
C 2.5347 0.9534 -0.0553
H -2.6859 -0.6541 -1.3446
H 2.0598 1.6598 -1.9986
C 1.2345 -0.9593 0.1918
H 0.6408 1.1625 -1.0585
H 3.4564 1.4721 0.2003
C -2.6802 0.1149 -0.5670
H 0.4288 -1.9319 1.8899
N 2.3602 -0.1816 0.4868
C 0.2139 -1.0334 1.3088
O -1.4464 0.1342 0.1135
H -3.5076 -0.0756 0.1231

Harmonic vibrations (cm^-1): 34, 56, 73, 113, 121, 177, 220, 236, 280, 317, 419, 495, 564, 645, 658, 800, 868, 882, 930, 1012, 1040, 1083, 1095, 1157, 1167, 1172, 1192, 1212, 1263, 1283, 1382, 1409, 1424, 1433, 1463, 1480, 1483, 1493, 1500, 1510, 1526, 1733, 1764, 2997, 3003, 3040, 3048, 3058, 3064, 3107, 3109, 3120, 3140, 3150
Zero-point energy: 443 kJ/mol
Entropy at 298.15 K (vibrations below 60 cm^-1 counted as 60): 428.0 J/(mol K)
Rotational constants (GHz): 2.402, 1.091, 0.901

**CC(=O)c1nccc(-c2ccncc2)n1, C11H9N3O**

24
CC(=O)c1nccc(-c2ccncc2)n1
C 2.7685 0.3519 2.5718
H 2.8173 0.9224 3.4897
H -4.5053 0.6307 -1.0868
H -3.6936 1.6869 -2.2138
C 0.1192 -1.3685 -1.1864
H -1.2980 -1.9796 -2.6845
C 1.5678 -0.3985 0.6417
H 0.8346 -2.1444 -1.4093
C -1.0694 -1.2828 -1.8888
N -0.5857 0.4996 0.0958
C 1.6045 0.3514 1.8151
C 2.7168 -1.1017 0.2859
H 0.7382 0.9191 2.1198
H 2.7682 -1.6863 -0.6211
N -1.9909 -0.3521 -1.6291
C 3.8316 -1.0290 1.1112
O -2.5657 2.2923 0.6252
C 0.3361 -0.4259 -0.1797
C -3.9687 1.5750 -1.1667
H 4.7351 -1.5646 0.8505
N 3.8744 -0.3217 2.2421
H -4.5984 2.3973 -0.8437
C -2.7405 1.5397 -0.3031
C -1.6962 0.4886 -0.6358

Harmonic vibrations (cm^-1): 24, 27, 89, 101, 137, 149, 212, 240, 286, 359, 382, 402, 434, 468, 516, 551, 614, 628, 675, 682, 726, 753, 799, 835, 842, 870, 896, 983, 986, 1005, 1007, 1011, 1012, 1046, 1089, 1098, 1104, 1138, 1179, 1221, 1243, 1253, 1301, 1334, 1356, 1394, 1426, 1443, 1467, 1475, 1476, 1532, 1583, 1619, 1622, 1648, 1776, 3058, 3130, 3171, 3176, 3182, 3183, 3203, 3220, 3224
Zero-point energy: 479 kJ/mol
Entropy at 298.15 K (vibrations below 60 cm^-1 counted as 60): 463.6 J/(mol K)
Rotational constants (GHz): 1.464, 0.338, 0.276

**COC(=O)c1c(C(F)(F)F)ccnc1/C=N/[C@@H]1CCCCCNC1, C16H20F3N3O2**

44
COC(=O)c1c(C(F)(F)F)ccnc1/C=N/[C@@H]1CCCCCNC1
H 0.0637 0.3449 -3.1216
H -5.1925 -2.6972 1.9273
C 3.2851 0.3912 -1.9822
C 1.3042 -1.7086 1.4379
C -2.7767 -2.6389 3.1062
H 3.9038 -0.3045 -1.4084
C -3.1803 -1.9442 1.8272
C -1.9968 0.4934 -0.7915
F -1.5311 -3.1113 3.0641
F -2.8545 -1.8034 4.1448
H 3.3942 3.0731 0.2649
H 4.5500 2.0739 -1.5882
C -0.0228 1.5761 -1.4065
N -0.7449 0.5859 -0.6250
C -4.8924 -1.3607 0.2729
C 3.5000 1.8054 -1.4509
H 1.2462 1.6272 -3.1338
C -2.2986 -1.1334 1.1163
H -5.9078 -1.4350 -0.0920
O -0.5650 -0.1261 2.4066
H 2.9377 2.5140 -2.0631
H 1.5533 -0.4931 -1.0239
H -2.5661 1.0941 -1.5077
H 3.6745 0.3708 -3.0038
H 1.2237 3.2699 -0.9639
F -3.5831 -3.6723 3.3693
O -0.0626 -1.8244 1.0159
H 0.0555 2.8663 0.2807
C 0.7737 2.4337 -0.4182
H 3.8006 1.3958 0.6336
N 1.7794 1.6794 0.3178
C -4.4952 -2.0678 1.3970
C -2.8099 -0.4482 0.0025
C 1.8450 -0.1382 -2.0072
H 1.6068 1.7462 1.3091
H 1.6833 -0.7243 1.1721
H 1.8313 -1.0050 -2.6705
H 1.8354 -2.4889 0.9051
C -0.8781 -0.9386 1.5759
N -4.0790 -0.5550 -0.4048
H -0.7334 2.2448 -1.9155
H 1.3730 -1.8598 2.5125
C 3.1597 2.0274 0.0141
C 0.7909 0.8654 -2.4950

Harmonic vibrations (cm^-1): 22, 28, 35, 40, 56, 99, 102, 115, 127, 131, 154, 169, 197, 209, 220, 242, 256, 268, 281, 286, 298, 311, 330, 334, 375, 394, 433, 440, 446, 490, 504, 529, 545, 588, 596, 652, 669, 675, 697, 753, 757, 773, 784, 806, 812, 841, 849, 850, 868, 886, 927, 951, 969, 980, 996, 999, 1009, 1013, 1055, 1063, 1100, 1126, 1140, 1144, 1166, 1182, 1186, 1191, 1197, 1208, 1216, 1228, 1229, 1261, 1270, 1274, 1290, 1307, 1324, 1327, 1337, 1348, 1360, 1374, 1388, 1394, 1400, 1406, 1416, 1423, 1449, 1476, 1477, 1484, 1487, 1493, 1500, 1504, 1505, 1510, 1513, 1518, 1615, 1630, 1711, 1786, 2939, 2950, 3007, 3014, 3026, 3036, 3041, 3045, 3048, 3055, 3057, 3066, 3068, 3077, 3145, 3147, 3176, 3187, 3227, 3568
Zero-point energy: 933 kJ/mol
Entropy at 298.15 K (vibrations below 60 cm^-1 counted as 60): 647.8 J/(mol K)
Rotational constants (GHz): 0.482, 0.141, 0.123

**CCO[C@@H](C)c1cnncn1, C7H11N3O**

22
CCO[C@@H](C)c1cnncn1
H -2.1219 1.2818 0.3100
H -1.5576 -0.8411 -0.3391
H -0.5665 1.3344 1.1485
N 2.2515 -1.9243 2.1325
C -0.9458 3.0443 -0.1050
C 0.4302 -1.0275 0.3517
H 0.9363 -3.4621 2.3995
C 1.6211 -0.3396 0.6136
H -1.4602 3.2798 -1.0342
H -1.3828 3.6368 0.6970
H 0.1011 3.3217 -0.2096
C -0.2636 -1.2025 -2.0212
H 0.7235 -0.9004 -2.3687
C -1.0718 1.5744 0.2063
H -1.0037 -0.8881 -2.7530
H 1.8551 0.5870 0.1095
O -0.4873 0.8462 -0.8637
N 2.5115 -0.7830 1.4888
C -0.5592 -0.5502 -0.6838
H -0.2896 -2.2860 -1.9243
N 0.1674 -2.1569 0.9891
C 1.1121 -2.5448 1.8558

Harmonic vibrations (cm^-1): 36, 55, 91, 136, 187, 208, 246, 262, 272, 342, 361, 441, 518, 586, 619, 687, 814, 820, 828, 878, 937, 960, 992, 997, 1047, 1069, 1104, 1118, 1144, 1166, 1188, 1192, 1245, 1310, 1313, 1321, 1350, 1368, 1406, 1410, 1444, 1470, 1493, 1495, 1503, 1508, 1534, 1575, 1600, 2994, 3017, 3031, 3050, 3052, 3133, 3134, 3138, 3146, 3206, 3208
Zero-point energy: 477 kJ/mol
Entropy at 298.15 K (vibrations below 60 cm^-1 counted as 60): 430.7 J/(mol K)
Rotational constants (GHz): 1.911, 0.729, 0.611